## Bonds broken and formed (calculated, gas phase, 298.15 K, bond dissociation enthalpies in kcal/mol, machine-learned potential, ±0.6 kcal/mol)

CC(=O)NCc1ccc(C(F)(F)F)cc1 + [H][H] -> CC(N)=O + Cc1ccc(C(F)(F)F)cc1
Broken: N-C in CC(=O)NCc1ccc(C(F)(F)F)cc1 83.2, H-H in [H][H] 104.1
Formed: N-H in CC(N)=O 111.6, C-H in Cc1ccc(C(F)(F)F)cc1 89.8
ΔH = 187.3 - 201.4 = -14.1 kcal/mol

O=C(O)c1nc(F)cs1 + OO -> Oc1nc(F)cs1 + O=C(O)O
Broken: C-C in O=C(O)c1nc(F)cs1 104.7, O-O in OO 50.1
Formed: C-O in Oc1nc(F)cs1 114.3, C-O in O=C(O)O 111.2
ΔH = 154.8 - 225.5 = -70.7 kcal/mol